**Computed deprotonation enthalpies (isolated molecules, 298.15 K, from a machine-learned potential, ±0.4 kcal/mol)**

C=CCN=CCS

ion formed	atom	deprotonation enthalpy (kcal/mol)
C=CCN=CC[S-]	S	346.9

C#CCC=CNC(C)=O

ion formed	atom	deprotonation enthalpy (kcal/mol)
C#CCC=C[N-]C(C)=O	N	348.3
[C-]#CCC=CNC(C)=O	C	362.8
C#CCC=CNC([CH2-])=O	C	367.6

CC(=O)C(O)C(O)C=O

ion formed	atom	deprotonation enthalpy (kcal/mol)
CC(=O)C([O-])C(O)C=O	O	345.6
CC(=O)C(O)[C-](O)C=O	C	348.2
CC(=O)C(O)C([O-])C=O	O	349.4
[CH2-]C(=O)C(O)C(O)C=O	C	349.5
CC(=O)[C-](O)C(O)C=O	C	350.0

CCSCC(C)=O

ion formed	atom	deprotonation enthalpy (kcal/mol)
CCS[CH-]C(C)=O	C	356.2
[CH2-]C(=O)CSCC	C	362.5

CC1CCCC1C=O

ion formed	atom	deprotonation enthalpy (kcal/mol)
CC1CCC[C-]1C=O	C	363.5

Fc1cc(F)[nH]n1

ion formed	atom	deprotonation enthalpy (kcal/mol)
Fc1cc(F)[n-]n1	N	337.7

O=C1C=CCCC1

ion formed	atom	deprotonation enthalpy (kcal/mol)
O=C1C=CCC[CH-]1	C	368.9

C#CCC1CNC1=O

ion formed	atom	deprotonation enthalpy (kcal/mol)
C#CCC1C[N-]C1=O	N	355.0
C#CC[C-]1CNC1=O	C	371.8
[C-]#CCC1CNC1=O	C	373.9

CC(=O)NCS

ion formed	atom	deprotonation enthalpy (kcal/mol)
CC(=O)NC[S-]	S	343.8
CC(=O)[N-]CS	N	351.6
[CH2-]C(=O)NCS	C	368.8

CC(N)C(=O)NCC#N

ion formed	atom	deprotonation enthalpy (kcal/mol)
CC(N)C(=O)[N-]CC#N	N	342.3
CC(N)C(=O)N[CH-]C#N	C	358.7
C[C-](N)C(=O)NCC#N	C	366.1

CCCCC(N)=O

ion formed	atom	deprotonation enthalpy (kcal/mol)
CCCCC([NH-])=O	N	360.4
CCC[CH-]C(N)=O	C	374.7